Reaction energies, computed (isolated molecules, 298.15 K, machine-learned potential, ±0.6 kcal/mol)

| reaction | reaction enthalpy (kcal/mol) | ΔG (kcal/mol) |
| --- | --- | --- |
| N#Cc1cncnc1 + nitric acid (O[N+](=O)[O-]) ⇌ N#Cc1cncnc1[N+](=O)[O-] + water (O) | -20.5 | -19.7 |
| N#Cc1cncnc1 + water (O) ⇌ NC(=O)c1cncnc1 | -18.9 | -8.2 |